Deprotonation enthalpies (calculated, gas phase, 298.15 K, machine-learned potential, ±0.5 kcal/mol):

OCc1nc(C(F)(F)F)co1:

| ion formed | atom | deprotonation enthalpy (kcal/mol) |
| --- | --- | --- |
| [O-]Cc1nc(C(F)(F)F)co1 | O | 361.4 |

CCOC(=O)NCC(C)(C)C:

| ion formed | atom | deprotonation enthalpy (kcal/mol) |
| --- | --- | --- |
| CCOC(=O)[N-]CC(C)(C)C | N | 359.5 |

CN(C)C(C)(C)C[N+](=O)[O-]:

| ion formed | atom | deprotonation enthalpy (kcal/mol) |
| --- | --- | --- |
| CN(C)C(C)(C)[CH-][N+](=O)[O-] | C | 353.8 |